# Computed tautomers (isolated molecules, 298.15 K, ±0.014 to 0.03 eV)

{"tautomer_a": "[N-]=[N+]=CC(O)=CF", "tautomer_b": "[N-]=[N+]=CC(=O)CF", "delta_h_a_to_b_ev": -0.542, "delta_g_a_to_b_ev": -0.540}
{"tautomer_a": "C=CCC(N=O)S(C)=O", "tautomer_b": "C=CCC(=NO)S(C)=O", "delta_h_a_to_b_ev": -0.743, "delta_g_a_to_b_ev": -0.723}
{"tautomer_a": "C=CC(CC(C=C)C(C)(C)C)OC(=C)O", "tautomer_b": "C=CC(CC(C=C)C(C)(C)C)OC(C)=O", "delta_h_a_to_b_ev": -1.114, "delta_g_a_to_b_ev": -1.148}
{"tautomer_a": "C=C(O)Cc1cccc(C=CC=C(C)O)c1", "tautomer_b": "CC(=O)CC=Cc1cccc(CC(C)=O)c1", "delta_h_a_to_b_ev": -0.748, "delta_g_a_to_b_ev": -0.761}
{"tautomer_a": "CC(=O)C=CCc1cccc(CC(C)=O)c1", "tautomer_b": "CC(=O)CC=Cc1cccc(CC(C)=O)c1", "delta_h_a_to_b_ev": -0.033, "delta_g_a_to_b_ev": -0.024}
{"tautomer_a": "C=C(O)C=CCc1cccc(CC(C)=O)c1", "tautomer_b": "CC(=O)CC=Cc1cccc(CC(C)=O)c1", "delta_h_a_to_b_ev": -0.484, "delta_g_a_to_b_ev": -0.489}
{"tautomer_a": "C=C(O)Cc1cccc(C=CCC(C)=O)c1", "tautomer_b": "CC(=O)CC=Cc1cccc(CC(C)=O)c1", "delta_h_a_to_b_ev": -0.521, "delta_g_a_to_b_ev": -0.514}
{"tautomer_a": "CCNC(O)C(=N)F", "tautomer_b": "CCNC(=O)C(N)F", "delta_h_a_to_b_ev": -0.889, "delta_g_a_to_b_ev": -0.896}
{"tautomer_a": "CCNC(O)=C(N)F", "tautomer_b": "CCNC(=O)C(N)F", "delta_h_a_to_b_ev": -1.304, "delta_g_a_to_b_ev": -1.306}
{"tautomer_a": "CCN=C(O)C(N)F", "tautomer_b": "CCNC(=O)C(N)F", "delta_h_a_to_b_ev": -0.650, "delta_g_a_to_b_ev": -0.652}
{"tautomer_a": "O=[N+]([O-])OOC(O)=CC1CO1", "tautomer_b": "O=C(CC1CO1)OO[N+](=O)[O-]", "delta_h_a_to_b_ev": -0.805, "delta_g_a_to_b_ev": -0.827}